**Isomers, computed (gas phase, 298.15 K)**

**C6H10O (±0.7 kJ/mol)**

isomer,ΔH relative to the lowest isomer listed (kJ/mol)
C=C(C)/C=C\CO,17
C=C(C)/C=C/CO,0

**C10H11F2N (±1 kJ/mol)**

isomer,ΔH relative to the lowest isomer listed (kJ/mol)
Nc1ccc([C@@H]2C[C@@H]2C(F)F)cc1,0
Nc1ccc([C@@H]2C[C@H]2C(F)F)cc1,0

**C8H12N2O (±0.9 kJ/mol)**

isomer,ΔH relative to the lowest isomer listed (kJ/mol)
CC(C)c1cc[nH]c1/C=N/O,4
CC(C)c1cc[nH]c1/C=N\O,0

**C13H12 (±2 kJ/mol)**

isomer,ΔH relative to the lowest isomer listed (kJ/mol)
C#C[C@@H]1C=C(c2ccc(C)cc2)C1,270
C=C/C=C/c1cccc(C#CC)c1,213
C=Cc1cccc2ccc(C)cc12,0

**C16H23N2O2PS (±4 kJ/mol)**

isomer,ΔH relative to the lowest isomer listed (kJ/mol)
C=Cc1cnc(S(=O)(=O)N[C@H]2[C@@H]3CCCC[C@@H]32)c(P(C)C)c1,239
CP(C)CSc1nc(C(C)(C)C)ccc1OCc1cnco1,137
CC(=O)c1cc(NC(=O)[C@@H]2CC[C@H](CN)S2)ccc1P(C)C,0

**C11H12ClN (±1 kJ/mol)**

isomer,ΔH relative to the lowest isomer listed (kJ/mol)
ClC/N=C\C=C/Cc1ccccc1,21
ClC/N=C\C=C\Cc1ccccc1,9
ClC/N=C/C=C\Cc1ccccc1,8
ClC/N=C/C=C/Cc1ccccc1,0

**C13H16O3 (±3 kJ/mol)**

isomer,ΔH relative to the lowest isomer listed (kJ/mol)
C=C(CO/C=C\CCO)Oc1ccccc1,257
C[C@@H](Cc1ccccc1)OC(=O)C[C@H]1CO1,129
COCCC(=O)C(=O)CCc1ccccc1,126
COCCC(=O)C(=O)Cc1ccc(C)cc1,121
COC/C(O)=C/C(=O)CCc1ccccc1,109
COC(=O)[C@@H](CC=O)CCc1ccccc1,51
CC(=O)CC(=O)C[C@@H](O)c1ccc(C)cc1,50
O=C1OC[C@@H](Cc2ccccc2)[C@@H]1CCO,27
CC(=O)COC(=O)c1cccc(C(C)C)c1,15
CC(=O)Oc1cccc(C(=O)CC(C)C)c1,15
CC(=O)CC[C@@H](OC(C)=O)c1ccccc1,7
O=C(O)[C@@H]1CCC[C@H](Cc2ccccc2)O1,0

**C4H6BrNO3 (±0.8 kJ/mol)**

isomer,ΔH relative to the lowest isomer listed (kJ/mol)
COCC(=O)O/N=C/Br,10
COCC(=O)O/N=C\Br,0